Computed conformers (gas phase, atoms numbered as in the SMILES, hydrogens last, ±0.4 kJ/mol)

N#C[C@@H]1CCCC[C@@H]1C#N

conformer: shape | relative energy (kJ/mol)
1: C2 on C3 axial; C9 on C8 equatorial | 0.0
2: differs in other angles | 30.0

N#C[C@@H]1CCCC[C@H]1C#N

1: C2 on C3 axial; C9 on C8 axial | 0.0
2: C2 on C3 equatorial; C9 on C8 equatorial | 6.0
3: differs in other angles | 27.9
4: differs in other angles | 28.9
5: differs in other angles | 33.0

N#C[C@@H]1CCCC[C@H]1C(N)=O

1: C7-C8-C9-N10 -133°; C8-C9-N10-H22 -169°; C2 on C3 equatorial; C9 on C8 equatorial | 0.0
2: C7-C8-C9-N10 -49°; C8-C9-N10-H22 -8°; C2 on C3 axial; C9 on C8 axial | 3.5
3: C7-C8-C9-N10 130°; C8-C9-N10-H22 173°; C2 on C3 equatorial; C9 on C8 equatorial | 9.5
4: C7-C8-C9-N10 -165°; C8-C9-N10-H22 17°; C2 on C3 axial; C9 on C8 axial | 10.0

N#C[C@@H]1CCCC[C@H]1C1CC1

1: C7-C8-C9-C10 -84°; C2 on C3 axial; C9 on C8 axial | 0.0
2: C7-C8-C9-C10 -162°; C2 on C3 axial; C9 on C8 axial | 15.2
3: C7-C8-C9-C10 -86° | 19.2
4: C7-C8-C9-C10 -156° | 20.6
5: C7-C8-C9-C10 148° | 26.9